## Enthalpies of isomers (computed, isolated molecules, 298.15 K, machine-learned potential, ±0.009 eV)

### C6H9OP

isomer: enthalpy above the lowest of these (eV)
C#CC[P@H]C[C@H]1CO1: 0.001
C#CC[P@H]C[C@@H]1CO1: 0.000

### C9H13NSi

[SiH3]C/N=C\Cc1ccccc1: 0.127
[SiH3]C/N=C/Cc1ccccc1: 0.000

### C7H8N2O3

CC(=O)N[C@H]1COC(=O)[C@@H]1C#N: 0.016
CC(=O)N[C@H]1COC(=O)[C@H]1C#N: 0.000

### C13H20N6O4S

COC(=O)[C@]12NCCC[C@H]1[C@@H](NC(=O)n1ncnc1N)S[C@H]2CO: 0.153
COC(=O)[C@]12NCCC[C@@H]1[C@H](NC(=O)n1ncnc1N)S[C@H]2CO: 0.006
COC(=O)[C@]12NCCC[C@H]1[C@@H](NC(=O)n1ncnc1N)S[C@@H]2CO: 0.005
COC(=O)[C@]12NCCC[C@H]1[C@H](NC(=O)n1ncnc1N)S[C@H]2CO: 0.000